Distorted molecules, calculated positions (Å), relaxed positions (Å), forces (kcal/mol/Å, ±0.2) and work on the way back, half of force times distance (kcal/mol). Atoms in the order of the SMILES, hydrogens last

CC(=O)CN(C(=O)O)c1ccc(C#N)cc1

C1: at (-2.690, -1.940, 2.317); relaxed (-2.690, -1.940, 2.317); force (0.4, -0.7, 0.0); work (0.0)
C2: at (-1.547, -1.593, 1.408); relaxed (-1.547, -1.593, 1.408); force (-0.5, 0.4, 0.6); work (0.0)
O3: at (-0.606, -2.324, 1.212); relaxed (-0.606, -2.324, 1.212); force (0.2, -0.5, -0.3); work (0.0)
C4: at (-1.632, -0.224, 0.738); relaxed (-1.632, -0.224, 0.738); force (-0.1, 0.0, 0.3); work (0.0)
N5: at (-0.875, -0.143, -0.491); relaxed (-0.875, -0.143, -0.491); force (1.2, 0.2, 0.1); work (0.0)
C6: at (-1.373, -0.900, -1.512); relaxed (-1.373, -0.900, -1.512); force (0.3, 0.2, 1.2); work (0.0)
O7: at (-2.415, -1.512, -1.437); relaxed (-2.415, -1.512, -1.437); force (-0.4, -0.2, -0.2); work (0.0)
O8: at (-0.592, -0.891, -2.607); relaxed (-0.592, -0.891, -2.607); force (0.2, -0.2, -0.7); work (0.0)
C9: at (0.401, 0.480, -0.513); relaxed (0.401, 0.480, -0.513); force (5.7, 2.1, 1.6); work (0.0)
C10: at (1.325, 0.185, 0.487); relaxed (1.325, 0.185, 0.487); force (36.3, 5.6, 16.7); work (0.0)
C11: at (2.611, 0.809, 0.569); relaxed (2.553, 0.828, 0.507); force (-109.7, 33.5, -116.1); work (7.1)
C12: at (2.866, 1.758, -0.484); relaxed (2.866, 1.758, -0.484); force (9.4, -19.5, 31.5); work (0.0)
C13: at (4.136, 2.425, -0.468); relaxed (4.136, 2.425, -0.468); force (-1.5, 1.8, -3.3); work (0.0)
N14: at (5.159, 2.966, -0.455); relaxed (5.159, 2.966, -0.455); force (2.6, 1.0, 0.5); work (0.0)
C15: at (1.942, 2.045, -1.492); relaxed (1.942, 2.045, -1.492); force (0.5, -4.9, 6.4); work (0.0)
C16: at (0.710, 1.413, -1.499); relaxed (0.710, 1.413, -1.499); force (-0.4, 0.5, -0.5); work (0.0)
H17: at (-2.925, -1.108, 2.980); relaxed (-2.925, -1.108, 2.980); force (0.0, 0.2, 0.1); work (0.0)
H18: at (-2.454, -2.830, 2.893); relaxed (-2.454, -2.830, 2.893); force (-0.1, 0.7, -0.3); work (0.0)
H19: at (-3.570, -2.124, 1.699); relaxed (-3.570, -2.124, 1.699); force (-0.1, -0.1, 0.0); work (0.0)
H20: at (-2.677, 0.011, 0.537); relaxed (-2.677, 0.011, 0.537); force (-0.1, -0.1, 0.0); work (0.0)
H21: at (-1.246, 0.523, 1.434); relaxed (-1.246, 0.523, 1.434); force (0.0, -0.2, -0.1); work (0.0)
H22: at (-1.031, -1.479, -3.232); relaxed (-1.031, -1.479, -3.232); force (0.2, 0.2, 0.0); work (0.0)
H23: at (1.089, -0.572, 1.221); relaxed (1.089, -0.572, 1.221); force (-3.4, -1.2, -0.6); work (0.0)
H24: at (3.276, 0.600, 1.276); relaxed (3.276, 0.600, 1.276); force (58.9, -18.6, 62.7); work (0.0)
H25: at (2.189, 2.771, -2.253); relaxed (2.189, 2.771, -2.253); force (0.8, -0.1, 0.7); work (0.0)
H26: at (-0.014, 1.640, -2.267); relaxed (-0.014, 1.640, -2.267); force (-0.2, 0.0, -0.2); work (0.0)

Sum of the work: 7.1 kcal/mol. Energy above the relaxed shape: 6.8 kcal/mol

COC(=O)/C(CCC#N)=N\O

C1: at (-1.435, 1.372, -2.792); relaxed (-1.438, 1.398, -2.769); force (-12.9, 40.9, 26.4); work (0.9)
O2: at (-1.109, 0.479, -1.722); relaxed (-1.148, 0.485, -1.699); force (-20.5, -13.1, -7.4); work (0.3)
C3: at (-0.523, 1.037, -0.677); relaxed (-0.487, 1.027, -0.680); force (4.4, -48.0, -8.4); work (0.3)
O4: at (-0.111, 2.137, -0.640); relaxed (-0.099, 2.164, -0.627); force (14.0, 58.7, 7.2); work (0.9)
C5: at (-0.242, 0.026, 0.386); relaxed (-0.220, 0.025, 0.409); force (40.9, -12.9, 11.2); work (0.6)
C6: at (1.221, -0.479, 0.550); relaxed (1.191, -0.448, 0.563); force (-27.1, 39.4, 9.2); work (1.1)
C7: at (1.392, -1.401, 1.755); relaxed (1.368, -1.404, 1.740); force (-16.7, -26.5, -30.0); work (0.5)
C8: at (2.776, -1.834, 1.841); relaxed (2.757, -1.848, 1.841); force (-155.0, 47.8, -2.6); work (1.1)
N9: at (3.821, -2.180, 1.904); relaxed (3.861, -2.186, 1.897); force (159.1, -51.3, 8.4); work (3.3)
N10: at (-1.111, -0.384, 1.207); relaxed (-1.114, -0.372, 1.225); force (2.9, -9.3, 8.5); work (0.0)
O11: at (-2.332, 0.174, 0.923); relaxed (-2.357, 0.198, 0.940); force (-46.4, -7.3, 27.4); work (0.7)
H12: at (-2.073, 2.243, -2.385); relaxed (-2.070, 2.202, -2.406); force (23.1, -32.0, -15.7); work (0.9)
H13: at (-0.501, 1.778, -3.169); relaxed (-0.516, 1.813, -3.167); force (-3.7, 1.7, -7.7); work (0.0)
H14: at (-1.998, 0.812, -3.518); relaxed (-1.953, 0.809, -3.518); force (0.6, -4.9, -3.8); work (0.0)
H15: at (1.472, -0.940, -0.387); relaxed (1.502, -0.937, -0.363); force (9.4, -9.5, -7.0); work (0.0)
H16: at (1.872, 0.417, 0.681); relaxed (1.833, 0.426, 0.682); force (-10.3, -13.3, -5.4); work (0.1)
H17: at (0.735, -2.296, 1.632); relaxed (0.726, -2.276, 1.624); force (13.3, 12.8, 1.2); work (0.1)
H18: at (1.057, -0.946, 2.656); relaxed (1.081, -0.920, 2.671); force (-0.7, 12.4, 15.9); work (0.3)
H19: at (-2.939, -0.194, 1.625); relaxed (-2.915, -0.155, 1.637); force (25.4, 14.1, -27.6); work (0.4)

Sum of the work: 11.6 kcal/mol. Energy above the relaxed shape: 11.5 kcal/mol

C=C(C)c1ccc(CC(C)=O)o1

C1: at (1.803, 0.424, 2.143); relaxed (1.714, 0.393, 2.346); force (-132.3, -322.0, 313.6); work (42.7)
C2: at (0.819, -0.674, 2.106); relaxed (0.918, -0.645, 2.057); force (108.2, 150.1, -185.0); work (12.1)
C3: at (0.437, -1.615, 3.011); relaxed (0.544, -1.683, 3.074); force (62.2, -134.9, 143.1); work (12.4)
C4: at (0.393, -0.944, 0.656); relaxed (0.360, -0.833, 0.730); force (158.3, 195.4, 155.0); work (14.0)
C5: at (-0.355, -1.798, 0.247); relaxed (-0.459, -1.790, 0.210); force (-177.4, -180.3, -158.2); work (11.4)
C6: at (-0.655, -1.425, -1.203); relaxed (-0.674, -1.442, -1.161); force (41.6, 23.5, 4.5); work (-0.5)
C7: at (0.220, -0.270, -1.353); relaxed (0.029, -0.301, -1.380); force (-195.0, -180.1, -158.3); work (23.6)
C8: at (0.258, 0.458, -2.505); relaxed (0.199, 0.596, -2.546); force (-74.2, 119.1, -108.4); work (12.6)
C9: at (-0.308, 2.059, -2.388); relaxed (-0.335, 2.008, -2.318); force (-205.8, -376.6, 218.3); work (20.0)
C10: at (-1.685, 2.088, -1.591); relaxed (-1.619, 2.138, -1.545); force (108.7, 130.5, 31.3); work (7.6)
O11: at (0.111, 2.892, -2.879); relaxed (0.255, 2.964, -2.764); force (188.3, 340.9, -205.6); work (14.0)
O12: at (0.785, 0.156, -0.410); relaxed (0.664, 0.084, -0.236); force (84.5, -3.8, 250.4); work (16.8)
H13: at (1.980, 1.137, 1.645); relaxed (1.971, 1.130, 1.600); force (54.8, 214.8, -170.3); work (2.8)
H14: at (1.993, 0.400, 3.399); relaxed (2.118, 0.512, 3.341); force (7.5, 23.1, -81.5); work (4.1)
H15: at (-0.638, -1.790, 3.115); relaxed (-0.537, -1.713, 3.221); force (6.9, 3.9, 4.2); work (0.7)
H16: at (1.049, -1.418, 4.144); relaxed (1.015, -1.464, 4.029); force (-51.3, -8.9, -71.6); work (5.2)
H17: at (0.956, -2.858, 2.776); relaxed (0.858, -2.677, 2.753); force (-36.3, 83.1, 7.0); work (9.2)
H18: at (-0.807, -2.760, 0.675); relaxed (-0.856, -2.638, 0.739); force (22.8, 46.1, -5.2); work (2.1)
H19: at (-1.258, -1.950, -2.028); relaxed (-1.271, -1.965, -1.887); force (28.0, 21.4, 37.9); work (2.3)
H20: at (-0.341, 0.312, -3.448); relaxed (-0.351, 0.170, -3.388); force (-4.4, -30.0, 32.3); work (3.1)
H21: at (1.119, 0.657, -2.971); relaxed (1.245, 0.686, -2.838); force (94.8, 9.6, -22.1); work (4.6)
H22: at (-2.294, 1.402, -1.945); relaxed (-2.375, 1.464, -1.945); force (-75.5, -64.9, -41.5); work (1.0)
H23: at (-1.370, 1.796, -0.582); relaxed (-1.447, 1.846, -0.509); force (-10.8, 7.3, 1.4); work (0.6)
H24: at (-1.941, 3.257, -1.666); relaxed (-1.966, 3.166, -1.585); force (-3.6, -67.3, 8.7); work (3.5)

Sum of the work: 226.1 kcal/mol. Energy above the relaxed shape: 225.6 kcal/mol

O=C(O)/C=C\C=C/CO

O1: at (-1.366, 2.384, 1.270); relaxed (-1.395, 2.347, 1.173); force (-35.9, 53.1, -72.1); work (3.0)
C2: at (-0.802, 1.745, 2.074); relaxed (-0.825, 1.717, 2.029); force (-25.3, 15.8, 32.1); work (-0.7)
O3: at (-0.994, 2.068, 3.371); relaxed (-0.906, 2.051, 3.337); force (104.1, -164.7, 6.9); work (5.9)
C4: at (-0.074, 0.596, 1.707); relaxed (0.026, 0.526, 1.855); force (86.4, -69.2, 222.1); work (23.2)
C5: at (0.324, -0.129, 0.768); relaxed (0.309, -0.064, 0.678); force (-188.7, 309.4, -174.4); work (19.3)
C6: at (-0.083, 0.317, -0.718); relaxed (-0.161, 0.340, -0.634); force (-103.3, 276.6, 500.5); work (28.2)
C7: at (0.116, -0.287, -1.630); relaxed (0.151, -0.291, -1.781); force (136.1, -278.5, -569.0); work (45.9)
C8: at (1.117, -1.516, -2.042); relaxed (0.995, -1.513, -1.949); force (-402.1, -73.0, 397.5); work (42.9)
O9: at (0.408, -2.643, -2.516); relaxed (0.252, -2.568, -2.547); force (-50.2, 13.3, 2.3); work (4.4)
H10: at (-1.397, 2.834, 3.422); relaxed (-1.470, 2.833, 3.375); force (-75.6, 136.0, 0.0); work (2.7)
H11: at (0.566, -0.048, 2.680); relaxed (0.437, 0.118, 2.767); force (-55.6, 55.1, -37.5); work (6.5)
H12: at (0.736, -0.865, 0.656); relaxed (0.952, -0.933, 0.729); force (191.9, -324.9, -5.9); work (31.6)
H13: at (-0.683, 1.243, -0.670); relaxed (-0.804, 1.206, -0.671); force (5.2, -14.9, -6.3); work (0.0)
H14: at (-0.261, 0.145, -2.696); relaxed (-0.274, 0.092, -2.702); force (12.4, -23.1, 51.8); work (0.4)
H15: at (1.800, -1.462, -2.497); relaxed (1.809, -1.306, -2.642); force (381.1, 66.7, -268.3); work (26.4)
H16: at (1.530, -1.955, -0.916); relaxed (1.440, -1.839, -1.008); force (-11.7, 34.3, -59.4); work (5.2)
H17: at (-0.478, -2.568, -2.071); relaxed (-0.531, -2.713, -2.012); force (31.0, -12.0, -20.4); work (-0.6)

Sum of the work: 244.3 kcal/mol. Energy above the relaxed shape: 223.6 kcal/mol